## Bond dissociation enthalpies, calculated (isolated molecules, 298.15 K, ±0.6 kcal/mol)

### C=Cc1cccc(OC)n1

bond: radicals formed, bond dissociation enthalpy (kcal/mol)
- C-H: C=Cc1cc[c]c(OC)n1 + [H], 115.0
- C-H: C=Cc1[c]ccc(OC)n1 + [H], 114.4
- C-C: [CH]=C + COc1ccc[c]n1, 113.5
- C-H: C=Cc1c[c]cc(OC)n1 + [H], 112.4
- C-H: [CH]=Cc1cccc(OC)n1 + [H], 112.0
- C-H: C=[C]c1cccc(OC)n1 + [H], 105.7
- C-O: C=Cc1ccc[c]n1 + C[O], 104.4
- C-H: [CH2]Oc1cccc(C=C)n1 + [H], 98.5
- C-O: C=Cc1cccc([O])n1 + [CH3], 73.8

### C=Cc1cccc(S(C)(=O)=O)n1

- C-H: C=Cc1cc[c]c(S(C)(=O)=O)n1 + [H], 116.3
- C-C: [CH]=C + CS(=O)(=O)c1ccc[c]n1, 114.0
- C-H: C=Cc1[c]ccc(S(C)(=O)=O)n1 + [H], 113.4
- C-H: C=Cc1c[c]cc(S(C)(=O)=O)n1 + [H], 112.5
- C-H: [CH]=Cc1cccc(S(C)(=O)=O)n1 + [H], 111.5
- C-H: C=[C]c1cccc(S(C)(=O)=O)n1 + [H], 106.3
- C-H: [CH2]S(=O)(=O)c1cccc(C=C)n1 + [H], 104.7
- C-S: C=Cc1ccc[c]n1 + C[S](=O)=O, 76.2
- C-S: C=Cc1cccc([S](=O)=O)n1 + [CH3], 72.8

### CC(=O)Nc1cccc(-c2ccccc2)n1

- C-C: CC(=O)Nc1ccc[c]n1 + [c]1ccccc1, 114.8
- C-H: CC(=O)Nc1[c]ccc(-c2ccccc2)n1 + [H], 114.6
- C-H: CC(=O)Nc1cc[c]c(-c2ccccc2)n1 + [H], 112.9
- C-H: CC(=O)Nc1cccc(-c2cc[c]cc2)n1 + [H], 112.9
- C-H: CC(=O)Nc1cccc(-c2c[c]ccc2)n1 + [H], 112.5
- C-H: CC(=O)Nc1c[c]cc(-c2ccccc2)n1 + [H], 112.4
- C-H: CC(=O)Nc1cccc(-c2[c]cccc2)n1 + [H], 111.6
- C-N: CC([NH])=O + [c]1cccc(-c2ccccc2)n1, 110.5
- N-H: CC(=O)[N]c1cccc(-c2ccccc2)n1 + [H], 104.3
- C-H: [CH2]C(=O)Nc1cccc(-c2ccccc2)n1 + [H], 97.9
- C-C: [CH3] + O=[C]Nc1cccc(-c2ccccc2)n1, 88.5
- C-N: C[C]=O + [NH]c1cccc(-c2ccccc2)n1, 87.3

### CC(=O)Nc1cccc(C(=O)O)n1

- C-H: CC(=O)Nc1cc[c]c(C(=O)O)n1 + [H], 116.8
- C-H: CC(=O)Nc1[c]ccc(C(=O)O)n1 + [H], 114.7
- C-H: CC(=O)Nc1c[c]cc(C(=O)O)n1 + [H], 112.9
- C-O: CC(=O)Nc1cccc([C]=O)n1 + [OH], 111.7
- C-N: CC([NH])=O + O=C(O)c1ccc[c]n1, 111.6
- O-H: CC(=O)Nc1cccc(C([O])=O)n1 + [H], 111.4
- N-H: CC(=O)[N]c1cccc(C(=O)O)n1 + [H], 102.8
- C-C: CC(=O)Nc1ccc[c]n1 + O=[C]O, 102.2
- C-H: [CH2]C(=O)Nc1cccc(C(=O)O)n1 + [H], 98.0
- C-C: [CH3] + O=[C]Nc1cccc(C(=O)O)n1, 89.4
- C-N: C[C]=O + [NH]c1cccc(C(=O)O)n1, 87.7

### CC(=O)Nc1cccc(C(C)(C)C)n1

- C-H: CC(=O)Nc1[c]ccc(C(C)(C)C)n1 + [H], 114.6
- C-H: CC(=O)Nc1cc[c]c(C(C)(C)C)n1 + [H], 112.9
- C-H: CC(=O)Nc1c[c]cc(C(C)(C)C)n1 + [H], 112.1
- C-N: CC([NH])=O + CC(C)(C)c1ccc[c]n1, 110.2
- C-H: [CH2]C(C)(C)c1cccc(NC(C)=O)n1 + [H], 102.4
- N-H: CC(=O)[N]c1cccc(C(C)(C)C)n1 + [H], 101.4
- C-H: [CH2]C(=O)Nc1cccc(C(C)(C)C)n1 + [H], 97.9
- C-C: CC(=O)Nc1ccc[c]n1 + C[C](C)C, 96.7
- C-C: [CH3] + CC(C)(C)c1cccc(N[C]=O)n1, 88.4
- C-N: C[C]=O + CC(C)(C)c1cccc([NH])n1, 87.4
- C-C: C[C](C)c1cccc(NC(C)=O)n1 + [CH3], 76.2

### CC(=O)Nc1cccc(C(N)=O)n1

- C-H: CC(=O)Nc1cc[c]c(C(N)=O)n1 + [H], 116.6
- N-H: CC(=O)Nc1cccc(C([NH])=O)n1 + [H], 116.0
- C-H: CC(=O)Nc1[c]ccc(C(N)=O)n1 + [H], 114.5
- C-H: CC(=O)Nc1c[c]cc(C(N)=O)n1 + [H], 112.6
- C-N: CC([NH])=O + NC(=O)c1ccc[c]n1, 110.7
- C-N: CC(=O)Nc1cccc([C]=O)n1 + [NH2], 103.8
- N-H: CC(=O)[N]c1cccc(C(N)=O)n1 + [H], 101.5
- C-C: CC(=O)Nc1ccc[c]n1 + N[C]=O, 99.6
- C-H: [CH2]C(=O)Nc1cccc(C(N)=O)n1 + [H], 98.0
- C-C: [CH3] + NC(=O)c1cccc(N[C]=O)n1, 88.9
- C-N: C[C]=O + [NH]c1cccc(C(N)=O)n1, 87.0